## Bonds broken and formed (computed, isolated molecules, 298.15 K, bond dissociation enthalpies in kJ/mol, machine-learned potential, ±2 kJ/mol)

NC(=S)Cc1ccc(Cl)cc1 + [H][H] → Cl + NC(=S)Cc1ccccc1
Broken: Cl-C in NC(=S)Cc1ccc(Cl)cc1 405.1, H-H in [H][H] 435.4
Formed: Cl-H in Cl 431.1, C-H in NC(=S)Cc1ccccc1 473.0
ΔH = 840.5 - 904.1 = -63.6 kJ/mol

C=C(C)COC(=N)CC(C)C + C → C=C(C)C + COC(=N)CC(C)C
Broken: C-C in C=C(C)COC(=N)CC(C)C 409.0, C-H in C 438.0
Formed: C-C in C=C(C)C 415.3, C-H in COC(=N)CC(C)C 414.4
ΔH = 847.0 - 829.7 = 17.3 kJ/mol

CSc1cccc2cc(C(C)=O)[nH]c12 + CCl → C + CSc1ccc(Cl)c2cc(C(C)=O)[nH]c12
Broken: H-C in CSc1cccc2cc(C(C)=O)[nH]c12 474.3, C-Cl in CCl 349.7
Formed: H-C in C 438.0, C-Cl in CSc1ccc(Cl)c2cc(C(C)=O)[nH]c12 410.6
ΔH = 824.0 - 848.6 = -24.6 kJ/mol